Bond dissociation enthalpies, calculated (gas phase, 298.15 K, from a machine-learned potential, ±1.9 kJ/mol)

N#Cc1cscc1N:

bond  radicals formed                       bond dissociation enthalpy (kJ/mol)
C-C   [C]#N + Nc1[c]csc1                    577.3
C-H   N#Cc1[c]scc1N + [H] (hydrogen atom)   499.2
C-H   N#Cc1cs[c]c1N + [H] (hydrogen atom)   494.8
C-N   N#Cc1[c]csc1 + [NH2] (amino radical)  450.5
N-H   N#Cc1cscc1[NH] + [H] (hydrogen atom)  378.4

NC(=O)c1ccsc1:

bond  radicals formed                         bond dissociation enthalpy (kJ/mol)
C-H   NC(=O)c1c[c]sc1 + [H] (hydrogen atom)   492.8
C-H   NC(=O)c1[c]scc1 + [H] (hydrogen atom)   488.9
C-H   NC(=O)c1[c]csc1 + [H] (hydrogen atom)   478.5
N-H   [NH]C(=O)c1ccsc1 + [H] (hydrogen atom)  460.6
C-C   N[C]=O + [c]1ccsc1                      432.5
C-N   [NH2] (amino radical) + O=[C]c1ccsc1    409.4